Geometry and vibrations (calculated, gas phase, Å, at the energy minimum):

**CC(C)(C)c1ccc(C2CC2)nc1, C12H17N**

30
CC(C)(C)c1ccc(C2CC2)nc1
H 3.270 0.280 4.130
H 1.189 -1.064 -1.137
H 0.781 0.364 4.019
C -1.357 -1.185 -2.517
C -2.304 1.076 -2.134
H -2.125 2.108 -1.830
H -1.980 1.412 0.331
H 3.316 -0.181 2.355
H -3.100 0.665 -1.513
C -1.032 0.236 -2.044
H 0.262 1.868 -2.662
C 1.984 -1.444 3.574
H -1.747 -1.160 -3.536
C 0.651 -0.022 1.890
H 1.899 -1.788 4.593
H -0.960 1.223 2.570
N 1.235 -0.649 0.861
C 0.020 0.852 -2.974
H -0.359 0.886 -3.996
C 1.290 -0.153 3.218
H -2.108 -1.643 -1.873
H 1.974 -2.205 2.809
H 0.941 0.271 -2.975
C -1.080 0.829 0.459
C -0.488 0.186 -0.624
C 0.675 -0.538 -0.341
H -0.473 -1.821 -2.510
C -0.510 0.726 1.722
C 2.795 -0.221 3.300
H -2.656 1.088 -3.165

Harmonic vibrations (cm^-1): 43, 59, 89, 138, 176, 235, 238, 276, 285, 304, 332, 341, 369, 413, 414, 463, 476, 540, 586, 643, 670, 782, 783, 809, 832, 848, 864, 927, 932, 946, 956, 957, 966, 986, 1041, 1046, 1055, 1056, 1081, 1087, 1130, 1148, 1164, 1210, 1212, 1235, 1244, 1247, 1282, 1316, 1341, 1389, 1401, 1407, 1431, 1438, 1458, 1488, 1491, 1495, 1502, 1509, 1513, 1522, 1533, 1612, 1648, 3027, 3028, 3032, 3104, 3104, 3107, 3110, 3115, 3117, 3148, 3150, 3157, 3178, 3185, 3207, 3240, 3252
Zero-point energy: 7.171 eV
Entropy at 298.15 K (vibrations below 60 cm^-1 counted as 60): 461.1 J/(mol K)
Rotational constants (GHz): 2.154, 0.401, 0.375

**CC(C)(C)c1ccc(C=O)cn1, C10H13NO**

25
CC(C)(C)c1ccc(C=O)cn1
H 2.643 0.378 -0.628
C 1.166 -0.943 0.264
H 2.557 -1.490 1.804
C 0.678 -2.382 0.067
O -3.783 2.462 -2.105
H -0.104 -2.630 0.785
H 1.890 -0.744 -1.768
H -1.944 2.426 1.350
C -0.481 0.896 0.957
C 0.002 -0.001 0.005
C 2.269 -0.639 -0.754
H -0.033 0.952 1.936
N -0.542 -0.091 -1.224
H -1.980 0.610 -2.521
H 0.281 -2.516 -0.936
C -2.108 1.629 -0.637
H 0.982 -1.021 2.434
C -1.549 1.720 0.630
H 3.101 -1.329 -0.614
H 2.112 0.212 1.851
C 1.729 -0.794 1.673
H -3.589 3.180 -0.233
C -3.244 2.486 -1.022
C -1.562 0.701 -1.527
H 1.508 -3.075 0.213

Harmonic vibrations (cm^-1): 50, 64, 137, 152, 218, 249, 251, 278, 294, 328, 339, 342, 390, 415, 455, 484, 553, 590, 642, 721, 789, 840, 854, 871, 951, 958, 966, 971, 991, 1025, 1042, 1050, 1053, 1152, 1159, 1238, 1241, 1246, 1285, 1317, 1329, 1394, 1397, 1404, 1427, 1438, 1484, 1496, 1498, 1506, 1511, 1514, 1534, 1612, 1644, 1757, 2921, 3029, 3031, 3034, 3102, 3105, 3107, 3112, 3133, 3136, 3172, 3186, 3226
Zero-point energy: 5.715 eV
Entropy at 298.15 K (vibrations below 60 cm^-1 counted as 60): 441.2 J/(mol K)
Rotational constants (GHz): 2.435, 0.500, 0.456

**CC(C)(C)c1ccc(N)cn1, C9H14N2**

25
CC(C)(C)c1ccc(N)cn1
N -4.084 -0.232 -0.829
H -2.867 1.088 1.140
H 2.186 -1.670 -0.487
H 3.416 -0.435 -0.230
C 1.647 -0.261 1.808
H -2.137 -1.477 -2.207
C -0.011 0.008 -0.019
C -1.796 -0.881 -1.370
H -4.399 -1.063 -1.300
C -2.192 0.544 0.486
H 2.680 -0.093 2.115
H -4.655 -0.037 -0.023
H 1.681 2.034 -0.776
C 2.385 -0.599 -0.545
C 1.794 1.685 0.251
H 1.427 -1.324 1.912
N -0.896 0.655 0.754
H 2.826 1.855 0.560
C 1.450 0.196 0.360
C -0.440 -0.769 -1.092
H 0.987 0.293 2.472
C -2.711 -0.213 -0.566
H 1.135 2.272 0.888
H 0.271 -1.290 -1.714
H 2.302 -0.286 -1.586

Harmonic vibrations (cm^-1): 50, 88, 197, 218, 248, 252, 280, 302, 324, 329, 356, 376, 414, 442, 478, 513, 548, 642, 651, 689, 783, 838, 850, 872, 923, 948, 957, 964, 968, 1039, 1048, 1053, 1104, 1161, 1164, 1241, 1247, 1282, 1317, 1321, 1336, 1392, 1397, 1424, 1451, 1483, 1496, 1497, 1506, 1512, 1519, 1535, 1625, 1647, 1668, 3026, 3027, 3031, 3098, 3101, 3104, 3108, 3128, 3132, 3140, 3174, 3217, 3562, 3663
Zero-point energy: 5.919 eV
Entropy at 298.15 K (vibrations below 60 cm^-1 counted as 60): 423.5 J/(mol K)
Rotational constants (GHz): 2.592, 0.670, 0.602

**CC(C)(C)c1ccc(S)cn1, C9H13NS**

24
CC(C)(C)c1ccc(S)cn1
C -0.101 -0.119 0.109
C -0.361 1.525 -1.723
H -1.293 1.043 -2.013
H 0.099 1.966 -2.608
C 1.892 1.206 -0.710
H 1.360 -0.169 -2.997
C -1.498 -1.293 2.168
C -1.929 -1.307 0.842
H 2.613 0.513 -0.276
H 0.089 -0.625 3.457
H -2.236 -1.271 4.381
H -2.864 -1.790 0.584
C 0.592 0.506 -1.092
S -2.465 -2.133 3.385
C -0.298 -0.652 2.447
H -0.592 2.327 -1.021
H 2.342 1.637 -1.604
H 1.581 -1.336 -1.687
C 0.399 -0.049 1.409
H -0.020 -1.107 -2.401
N -1.252 -0.752 -0.158
H 1.719 2.018 -0.002
C 0.896 -0.599 -2.108
H 1.328 0.460 1.616

Harmonic vibrations (cm^-1): 24, 50, 72, 170, 203, 243, 272, 277, 298, 326, 340, 345, 395, 417, 448, 476, 548, 602, 647, 773, 782, 848, 864, 929, 950, 952, 958, 965, 983, 1035, 1050, 1053, 1133, 1162, 1172, 1230, 1247, 1273, 1320, 1332, 1393, 1396, 1402, 1426, 1484, 1495, 1497, 1504, 1509, 1513, 1532, 1596, 1627, 2710, 3028, 3030, 3034, 3101, 3104, 3106, 3111, 3131, 3134, 3165, 3185, 3218
Zero-point energy: 5.430 eV
Entropy at 298.15 K (vibrations below 60 cm^-1 counted as 60): 445.7 J/(mol K)
Rotational constants (GHz): 2.581, 0.483, 0.447